Bond lengths and angles (calculated, gas phase, atoms numbered as in the SMILES, hydrogens last)

**CC(=O)C(=O)Cc1ccco1**

bond,length (Å)
C1-C2,1.497
C2=O3,1.210
C2-C4,1.539
C4=O5,1.208
C4-C6,1.513
C6-C7,1.489
C7:C8,1.357
C8:C9,1.432
C9:C10,1.354
C10:O11,1.360
O11:C7,1.363

angle,value (degrees)
C1-C2-O3,124.5
C1-C2-C4,116.3
O3-C2-C4,119.2
C2-C4-O5,119.6
C2-C4-C6,116.2
O5-C4-C6,124.1
C4-C6-C7,109.7
C6-C7-C8,133.6
C6-C7-O11,116.1
C8-C7-O11,110.2
C7-C8-C9,106.3
C8-C9-C10,106.0
C9-C10-O11,110.6
C10-O11-C7,106.8

**N#CCCO[SiH2]c1ccc([N+](=O)[O-])cc1**

bond,length (Å)
N1#C2,1.156
C2-C3,1.462
C3-C4,1.522
C4-O5,1.411
O5-Si6,1.643
Si6-C7,1.863
C7:C8,1.400
C8:C9,1.390
C9:C10,1.385
C10-N11,1.471
N11=O12,1.221
N11-O13,1.222
C10:C14,1.386
C14:C15,1.389
C15:C7,1.402

angle,value (degrees)
N1-C2-C3,178.0
C2-C3-C4,111.0
C3-C4-O5,108.6
C4-O5-Si6,123.5
O5-Si6-C7,110.5
Si6-C7-C8,120.6
Si6-C7-C15,120.9
C8-C7-C15,118.6
C7-C8-C9,121.3
C8-C9-C10,118.1
C9-C10-N11,118.6
C9-C10-C14,122.6
N11-C10-C14,118.8
C10-N11-O12,117.6